Computed bond strengths (isolated molecules, 298.15 K, from a machine-learned potential, ±0.02 eV)

CC(=O)OCN(C)C(=O)CN(C)C

| bond | radicals formed | bond dissociation enthalpy (eV) |
| --- | --- | --- |
| C-N | [CH2]C(=O)N(C)COC(C)=O + C[N]C | 3.326 |
| C-C | CC(=O)OCN(C)[C]=O + [CH2]N(C)C | 3.397 |
| C-N | C[N]CC(=O)N(C)COC(C)=O + [CH3] | 3.457 |
| C-H | CC(=O)OCN(C)C(=O)[CH]N(C)C + [H] | 3.629 |
| C-O | CC([O])=O + [CH2]N(C)C(=O)CN(C)C | 3.659 |
| C-N | C[N]COC(C)=O + CN(C)C[C]=O | 3.946 |
| C-N | CC(=O)OC[N]C(=O)CN(C)C + [CH3] | 4.008 |
| C-N | [CH2]OC(C)=O + C[N]C(=O)CN(C)C | 4.035 |
| C-H | [CH2]N(C)CC(=O)N(C)COC(C)=O + [H] | 4.045 |
| C-C | [CH3] + CN(C)CC(=O)N(C)CO[C]=O | 4.069 |
| C-H | [CH2]N(COC(C)=O)C(=O)CN(C)C + [H] | 4.099 |
| C-H | CC(=O)O[CH]N(C)C(=O)CN(C)C + [H] | 4.198 |
| C-O | C[C]=O + CN(C)CC(=O)N(C)C[O] | 4.247 |
| C-H | [CH2]C(=O)OCN(C)C(=O)CN(C)C + [H] | 4.276 |

OB(O)C1CCCO1

| bond | radicals formed | bond dissociation enthalpy (eV) |
| --- | --- | --- |
| C-H | OB(O)[C]1CCCO1 + [H] | 3.592 |
| C-H | OB(O)C1CC[CH]O1 + [H] | 4.062 |
| C-H | OB(O)C1[CH]CCO1 + [H] | 4.209 |
| C-B | O[B]O + [CH]1CCCO1 | 4.237 |
| C-H | OB(O)C1C[CH]CO1 + [H] | 4.248 |
| O-H | [O]B(O)C1CCCO1 + [H] | 4.889 |
| B-O | [OH] + O[B]C1CCCO1 | 6.535 |

O=C(O)c1cc(CO)ccn1

| bond | radicals formed | bond dissociation enthalpy (eV) |
| --- | --- | --- |
| C-H | O=C(O)c1cc([CH]O)ccn1 + [H] | 3.559 |
| C-O | [CH2]c1ccnc(C(=O)O)c1 + [OH] | 3.566 |
| C-C | O=C(O)c1c[c]ccn1 + [CH2]O | 4.333 |
| C-C | O=[C]O + OCc1c[c]ncc1 | 4.476 |
| O-H | [O]Cc1ccnc(C(=O)O)c1 + [H] | 4.571 |
| C-H | O=C(O)c1cc(CO)c[c]n1 + [H] | 4.732 |
| O-H | [O]C(=O)c1cc(CO)ccn1 + [H] | 4.902 |
| C-O | O=[C]c1cc(CO)ccn1 + [OH] | 4.912 |
| C-H | O=C(O)c1cc(CO)[c]cn1 + [H] | 5.004 |
| C-H | O=C(O)c1[c]c(CO)ccn1 + [H] | 5.012 |